**Conformers, calculated (gas phase, atoms numbered as in the SMILES, hydrogens last, ±0.4 kJ/mol)**

**CO[C@H]1CC[C@H](CC[C@]2(N)SCC[C@@H]3CCO[C@H]32)C[C@@H]2CCC[C@@H]21**

conformer	shape	relative energy (kJ/mol)
1	C1-O2-C3-C4 81°; C5-C6-C7-C8 -67°; C6-C7-C8-C9 178°; C7-C8-C9-N10 -52°; C8-C9-N10-H38 70°; C8 on C9 equatorial; N10 on C9 axial; C15 on C14 equatorial; O17 on C18 equatorial	0.00
2	C1-O2-C3-C4 68°; C5-C6-C7-C8 173°; C6-C7-C8-C9 -177°; C7-C8-C9-N10 60°; C8-C9-N10-H38 64°; C8 on C9 equatorial; N10 on C9 axial; C15 on C14 equatorial; O17 on C18 equatorial	0.83
3	C1-O2-C3-C4 -64°; C5-C6-C7-C8 -65°; C6-C7-C8-C9 -175°; C7-C8-C9-N10 -174°; C8-C9-N10-H38 65°; C8 on C9 equatorial; N10 on C9 axial; C15 on C14 equatorial; O17 on C18 equatorial	3.77
4	C1-O2-C3-C4 -63°; C5-C6-C7-C8 58°; C6-C7-C8-C9 163°; C7-C8-C9-N10 -59°; C8-C9-N10-H38 -48°; C8 on C9 equatorial; N10 on C9 axial; C15 on C14 equatorial; O17 on C18 equatorial	5.81
5	C1-O2-C3-C4 -64°; C5-C6-C7-C8 59°; C6-C7-C8-C9 66°; C7-C8-C9-N10 43°; C8-C9-N10-H38 63°; C8 on C9 equatorial; N10 on C9 axial; C15 on C14 equatorial; O17 on C18 equatorial	7.13

**COC(=O)N(C(=O)O)N(C)C**

conformer	shape	relative energy (kJ/mol)
1	C1-O2-C3-O4 0°; O2-C3-N5-C6 179°; C3-N5-C6-O7 -180°; N5-C6-O8-H15 0°; C3-N5-N9-C10 114°; hydrogen bond O8-H···O4 1.63 Å	0.00
2	C1-O2-C3-O4 0°; O2-C3-N5-C6 0°; C3-N5-C6-O7 0°; N5-C6-O8-H15 0°; C3-N5-N9-C10 -65°	12.32
3	C1-O2-C3-O4 0°; O2-C3-N5-C6 179°; C3-N5-C6-O7 -179°; N5-C6-O8-H15 0°; C3-N5-N9-C10 -68°; hydrogen bond O8-H···O4 1.65 Å	13.22
4	C1-O2-C3-O4 0°; O2-C3-N5-C6 180°; C3-N5-C6-O7 0°; N5-C6-O8-H15 0°; C3-N5-N9-C10 -67°	25.70
5	C1-O2-C3-O4 0°; O2-C3-N5-C6 1°; C3-N5-C6-O7 180°; N5-C6-O8-H15 0°; C3-N5-N9-C10 114°	26.73

**COC(=O)[C@H]1CN[C@H]2CC[C@H](C)CS[C@]2([C@H](CC=O)CC(=O)O)C1**

conformer	shape	relative energy (kJ/mol)
1	C1-O2-C3-O4 0°; O2-C3-C5-C6 60°; S14-C15-C16-C17 -52°; C15-C16-C17-C18 80°; C16-C17-C18-O19 -154°	0.00
2	C1-O2-C3-O4 0°; O2-C3-C5-C6 -104°; S14-C15-C16-C17 -54°; C15-C16-C17-C18 142°; C16-C17-C18-O19 -13°	4.67
3	C1-O2-C3-O4 0°; O2-C3-C5-C6 -98°; S14-C15-C16-C17 -60°; C15-C16-C17-C18 169°; C16-C17-C18-O19 109°	5.31
4	C1-O2-C3-O4 -1°; O2-C3-C5-C6 169°; S14-C15-C16-C17 -53°; C15-C16-C17-C18 82°; C16-C17-C18-O19 51°	7.56
5	C1-O2-C3-O4 -1°; O2-C3-C5-C6 173°; S14-C15-C16-C17 -55°; C15-C16-C17-C18 168°; C16-C17-C18-O19 130°; hydrogen bond O23-H···N7 1.76 Å	13.84

**COC(=O)[C@H]1CN[C@H]2CC[C@H](C)CS[C@@]2([C@H](CC=O)CC(=O)O)C1**

conformer	shape	relative energy (kJ/mol)
1	C1-O2-C3-O4 1°; O2-C3-C5-C6 72°; S14-C15-C16-C17 176°; C15-C16-C17-C18 98°; C16-C17-C18-O19 13°	0.00
2	C1-O2-C3-O4 -1°; O2-C3-C5-C6 146°; S14-C15-C16-C17 173°; C15-C16-C17-C18 172°; C16-C17-C18-O19 -117°	2.27
3	C1-O2-C3-O4 0°; O2-C3-C5-C6 -85°; S14-C15-C16-C17 176°; C15-C16-C17-C18 -79°; C16-C17-C18-O19 -6°	3.95
4	C1-O2-C3-O4 0°; O2-C3-C5-C6 154°; S14-C15-C16-C17 34°; C15-C16-C17-C18 156°; C16-C17-C18-O19 0°	9.29
5	C1-O2-C3-O4 0°; O2-C3-C5-C6 170°; S14-C15-C16-C17 58°; C15-C16-C17-C18 118°; C16-C17-C18-O19 12°; C3 on C5 equatorial; C9 on C8 axial; S14 on C15 equatorial; C16 on C15 axial; hydrogen bond O23-H···O19 2.11 Å	9.55

**COC(=O)[C@H]1CN[C@H]2CC[C@@H](C)CS[C@@]2([C@@H](CC=O)CC(=O)O)C1**

conformer	shape	relative energy (kJ/mol)
1	C1-O2-C3-O4 1°; O2-C3-C5-C6 73°; S14-C15-C16-C17 -58°; C15-C16-C17-C18 76°; C16-C17-C18-O19 -143°; C3 on C5 equatorial; C9 on C8 axial; S14 on C15 equatorial; C16 on C15 axial	0.00
2	C1-O2-C3-O4 1°; O2-C3-C5-C6 79°; S14-C15-C16-C17 -66°; C15-C16-C17-C18 -117°; C16-C17-C18-O19 30°; C3 on C5 equatorial; C9 on C8 axial; S14 on C15 equatorial; C16 on C15 axial; hydrogen bond N7-H···O19 2.28 Å	9.20
3	C1-O2-C3-O4 1°; O2-C3-C5-C6 81°; S14-C15-C16-C17 -59°; C15-C16-C17-C18 -146°; C16-C17-C18-O19 21°; C3 on C5 equatorial; C9 on C8 axial; S14 on C15 equatorial; C16 on C15 axial	11.44
4	C1-O2-C3-O4 -1°; O2-C3-C5-C6 59°; S14-C15-C16-C17 -59°; C15-C16-C17-C18 -142°; C16-C17-C18-O19 6°; C3 on C5 equatorial; C9 on C8 axial; S14 on C15 equatorial; C16 on C15 axial	14.73
5	C1-O2-C3-O4 0°; O2-C3-C5-C6 -54°; S14-C15-C16-C17 -59°; C15-C16-C17-C18 -146°; C16-C17-C18-O19 20°; C3 on C5 equatorial; C9 on C8 axial; S14 on C15 equatorial; C16 on C15 axial	22.38

**COC(=O)[C@H]1CN[C@@H]2CC[C@H](C)CS[C@]2([C@@H](CC=O)CC(=O)O)C1**

conformer	shape	relative energy (kJ/mol)
1	C1-O2-C3-O4 0°; O2-C3-C5-C6 74°; S14-C15-C16-C17 -173°; C15-C16-C17-C18 -139°; C16-C17-C18-O19 13°; C3 on C5 equatorial; C9 on C8 equatorial; S14 on C15 axial; C16 on C15 equatorial	0.00
2	C1-O2-C3-O4 -1°; O2-C3-C5-C6 167°; S14-C15-C16-C17 177°; C15-C16-C17-C18 -145°; C16-C17-C18-O19 20°; C3 on C5 equatorial; C9 on C8 equatorial; S14 on C15 axial; C16 on C15 equatorial	2.44
3	C1-O2-C3-O4 0°; O2-C3-C5-C6 65°; S14-C15-C16-C17 -176°; C15-C16-C17-C18 -142°; C16-C17-C18-O19 19°; C3 on C5 equatorial; C9 on C8 equatorial; S14 on C15 axial; C16 on C15 equatorial	9.00
4	C1-O2-C3-O4 0°; O2-C3-C5-C6 -77°; S14-C15-C16-C17 179°; C15-C16-C17-C18 -98°; C16-C17-C18-O19 132°; C3 on C5 equatorial; C9 on C8 equatorial; S14 on C15 axial; C16 on C15 equatorial	12.40
5	C1-O2-C3-O4 0°; O2-C3-C5-C6 78°; S14-C15-C16-C17 -174°; C15-C16-C17-C18 -158°; C16-C17-C18-O19 97°; C3 on C5 equatorial; C9 on C8 equatorial; S14 on C15 axial; C16 on C15 equatorial	14.97